## Tautomers (calculated, isolated molecules, 298.15 K, ±0.5 kcal/mol)

{"tautomer_a": "CS(=O)(=O)C(=O)Cc1ccc(C(F)(F)F)cc1", "tautomer_b": "CS(=O)(=O)C(O)=Cc1ccc(C(F)(F)F)cc1", "delta_h_a_to_b_kcal_per_mol": 3.4, "delta_g_a_to_b_kcal_per_mol": 3.9}
{"tautomer_a": "CS(=O)(=O)CC(=O)Br", "tautomer_b": "CS(=O)(=O)C=C(O)Br", "delta_h_a_to_b_kcal_per_mol": 9.8, "delta_g_a_to_b_kcal_per_mol": 10.5}
{"tautomer_a": "CS(=O)(=O)CC(=O)C(=O)O", "tautomer_b": "CS(=O)(=O)C=C(O)C(=O)O", "delta_h_a_to_b_kcal_per_mol": 2.6, "delta_g_a_to_b_kcal_per_mol": 2.7}